Heats of reaction (computed, isolated molecules, 298.15 K, from a machine-learned potential, ±0.03 eV)

{"reaction": "O=C(CC(F)F)SCCl + water (O) ⇌ O=C(CC(F)F)SCO + hydrogen chloride (Cl)", "type": "exchange of chlorine for hydroxyl", "heat_of_reaction_ev": 0.037, "delta_g_ev": 0.080}
{"reaction": "O=C(CC(F)F)SCCl + methane (C) ⇌ CC(=O)SCCl + CC(F)F", "type": "exchange of groups with methane", "heat_of_reaction_ev": -0.041, "delta_g_ev": -0.160}
{"reaction": "O=C(CC(F)F)SCCl + hydrogen peroxide (OO) ⇌ O=C(CC(F)F)S(=O)CCl + water (O)", "type": "oxidation of the sulfur atom with hydrogen peroxide", "heat_of_reaction_ev": -1.715, "delta_g_ev": -1.654}
{"reaction": "O=C(CC(F)F)SCCl + chlorine (ClCl) ⇌ O=C(SCCl)C(Cl)C(F)F + hydrogen chloride (Cl)", "type": "chlorination of a saturated carbon", "heat_of_reaction_ev": -0.965, "delta_g_ev": -0.928}
{"reaction": "O=C(CC(F)F)SCCl + chlorine (ClCl) ⇌ O=C(CC(F)F)SC(Cl)Cl + hydrogen chloride (Cl)", "type": "chlorination of a saturated carbon", "heat_of_reaction_ev": -0.986, "delta_g_ev": -0.957}
{"reaction": "O=C(CC(F)F)SCCl + methane (C) ⇌ CCC(F)F + O=CSCCl", "type": "exchange of groups with methane", "heat_of_reaction_ev": 0.319, "delta_g_ev": 0.223}
{"reaction": "O=C(CC1CCC1)SCCCO + methane (C) ⇌ ethylcyclobutane (CCC1CCC1) + O=CSCCCO", "type": "exchange of groups with methane", "heat_of_reaction_ev": 0.479, "delta_g_ev": 0.374}
{"reaction": "O=C(CC1CCC1)SCCCO + methane (C) ⇌ 1-propanol (CCCO) + CSC(=O)CC1CCC1", "type": "exchange of groups with methane", "heat_of_reaction_ev": 0.325, "delta_g_ev": 0.141}
{"reaction": "O=C(CC1CCC1)SCCCO + chlorine (ClCl) ⇌ O=C(CC1(Cl)CCC1)SCCCO + hydrogen chloride (Cl)", "type": "chlorination of a saturated carbon", "heat_of_reaction_ev": -1.357, "delta_g_ev": -1.314}
{"reaction": "O=C(CC1CCC1)SCCCO + hydrogen ([H][H]) ⇌ CCCCCC(=O)SCCCO", "type": "opening of the four-membered ring with hydrogen", "heat_of_reaction_ev": -1.311, "delta_g_ev": -1.009}
{"reaction": "O=C(CC1CCC1)SCCCO ⇌ C=CCSC(=O)CC1CCC1 + water (O)", "type": "loss of water", "heat_of_reaction_ev": 0.546, "delta_g_ev": 0.005}
{"reaction": "O=C(CC1CCC1)SCCCO + hydrogen ([H][H]) ⇌ CCC(C)CC(=O)SCCCO", "type": "opening of the four-membered ring with hydrogen", "heat_of_reaction_ev": -1.521, "delta_g_ev": -1.200}
{"reaction": "O=C(CC1CCC1)SCCCO + hydrogen peroxide (OO) ⇌ O=C(CC1CCC1)S(=O)CCCO + water (O)", "type": "oxidation of the sulfur atom with hydrogen peroxide", "heat_of_reaction_ev": -1.682, "delta_g_ev": -1.636}
{"reaction": "O=C(CC1CCC1)SCCCO ⇌ O=CCCSC(=O)CC1CCC1 + hydrogen ([H][H])", "type": "loss of hydrogen from the alcohol", "heat_of_reaction_ev": 0.878, "delta_g_ev": 0.452}
{"reaction": "O=C(CCCO)SCC1CO1 + chlorine (ClCl) ⇌ O=C(SCC1CO1)C(Cl)CCO + hydrogen chloride (Cl)", "type": "chlorination of a saturated carbon", "heat_of_reaction_ev": -1.133, "delta_g_ev": -1.134}
{"reaction": "O=C(CCCO)SCC1CO1 ⇌ C=CCC(=O)SCC1CO1 + water (O)", "type": "loss of water", "heat_of_reaction_ev": 0.443, "delta_g_ev": -0.075}
{"reaction": "O=C(CCCO)SCC1CO1 + hydrogen peroxide (OO) ⇌ O=C(CCCO)S(=O)CC1CO1 + water (O)", "type": "oxidation of the sulfur atom with hydrogen peroxide", "heat_of_reaction_ev": -1.817, "delta_g_ev": -1.755}
{"reaction": "O=C(CCCO)SCC1CO1 + water (O) ⇌ O=C(CCCO)SCC(O)CO", "type": "opening of the epoxide with water", "heat_of_reaction_ev": -0.989, "delta_g_ev": -0.524}
{"reaction": "O=C(CCCO)SCC1CO1 + chlorine (ClCl) ⇌ O=C(CCCO)SCC1OC1Cl + hydrogen chloride (Cl)", "type": "chlorination of a saturated carbon", "heat_of_reaction_ev": -1.344, "delta_g_ev": -1.312}
{"reaction": "O=C(CCCO)SCC1CO1 + methane (C) ⇌ CCC(=O)SCC1CO1 + ethanol (CCO)", "type": "exchange of groups with methane", "heat_of_reaction_ev": 0.158, "delta_g_ev": 0.011}
{"reaction": "O=C(CCCO)SCC1CO1 ⇌ O=CCCC(=O)SCC1CO1 + hydrogen ([H][H])", "type": "loss of hydrogen from the alcohol", "heat_of_reaction_ev": 0.720, "delta_g_ev": 0.328}
{"reaction": "O=C(CCCO)SCC1CO1 + methane (C) ⇌ 1-butanol (CCCCO) + O=CSCC1CO1", "type": "exchange of groups with methane", "heat_of_reaction_ev": 0.511, "delta_g_ev": 0.367}